**Bonds broken and formed, computed (gas phase, 298.15 K, bond dissociation enthalpies in kJ/mol, from a machine-learned potential, ±3 kJ/mol)**

FC1(NCn2ccnc2)CCCCN1 + ClCl -> Cl + FC1(NC(Cl)n2ccnc2)CCCCN1; broken H-C in FC1(NCn2ccnc2)CCCCN1 398.8, Cl-Cl in ClCl 242.0; formed H-Cl in Cl 431.1, C-Cl in FC1(NC(Cl)n2ccnc2)CCCCN1 331.7; ΔH 640.8 - 762.8 = -122.0 kJ/mol